# Calculated geometry and vibrations (gas phase, Å, at the energy minimum)

## O=C(Nc1cnccn1)[C@H](O)C(=O)[C@H]1CCC[C@@H]2CCCC[C@@H]2S1, C17H23N3O3S

47
C17H23N3O3S
O -2.548 -0.007 -0.499
C -2.410 -1.073 -1.069
N -3.381 -1.995 -1.275
C -4.724 -1.930 -0.903
C -5.290 -0.870 -0.179
N -6.579 -0.884 0.146
C -7.297 -1.939 -0.246
C -6.726 -2.979 -0.962
N -5.436 -2.982 -1.294
C -1.047 -1.500 -1.634
O -1.130 -2.670 -2.392
C -0.063 -1.713 -0.477
O 0.354 -2.837 -0.298
C 0.364 -0.523 0.345
C 1.011 -0.963 1.648
C 1.278 0.174 2.650
C 1.547 1.558 2.064
C 2.815 1.729 1.233
C 2.825 3.127 0.613
C 4.030 3.371 -0.286
C 4.089 2.323 -1.390
C 4.146 0.928 -0.782
C 2.982 0.637 0.169
S 1.469 0.403 -0.821
H -3.111 -2.810 -1.809
H -4.693 -0.027 0.125
H -8.345 -1.950 0.018
H -7.312 -3.832 -1.277
H -0.695 -0.662 -2.243
H -0.564 -3.309 -1.931
H -0.501 0.115 0.520
H 1.912 -1.531 1.426
H 0.332 -1.684 2.107
H 2.105 -0.121 3.300
H 0.404 0.267 3.296
H 0.695 1.855 1.445
H 1.582 2.276 2.886
H 3.687 1.638 1.894
H 1.911 3.247 0.024
H 2.786 3.868 1.414
H 4.948 3.320 0.307
H 3.982 4.374 -0.712
H 3.206 2.415 -2.029
H 4.960 2.481 -2.026
H 5.066 0.841 -0.194
H 4.184 0.160 -1.555
H 3.186 -0.315 0.652

Harmonic vibrations (cm^-1): 12, 19, 33, 49, 52, 81, 89, 109, 130, 138, 166, 184, 204, 231, 241, 247, 270, 282, 310, 344, 359, 368, 372, 391, 424, 437, 474, 493, 519, 526, 536, 541, 566, 576, 603, 624, 663, 683, 707, 745, 754, 773, 782, 802, 828, 851, 861, 864, 882, 885, 903, 911, 941, 966, 967, 984, 986, 997, 1004, 1029, 1044, 1056, 1078, 1083, 1092, 1100, 1114, 1124, 1144, 1162, 1172, 1180, 1189, 1203, 1213, 1220, 1231, 1246, 1250, 1283, 1287, 1292, 1304, 1310, 1317, 1327, 1332, 1332, 1344, 1366, 1377, 1387, 1392, 1397, 1399, 1403, 1411, 1424, 1450, 1482, 1486, 1490, 1492, 1494, 1497, 1506, 1515, 1566, 1591, 1626, 1747, 1757, 2981, 3015, 3018, 3021, 3026, 3030, 3030, 3048, 3055, 3064, 3070, 3073, 3078, 3082, 3086, 3091, 3100, 3116, 3184, 3201, 3244, 3564, 3650
Zero-point energy: 1034.1 kJ/mol
Entropy at 298.15 K (vibrations below 60 cm^-1 counted as 60): 641.2 J/(mol K)
Rotational constants (GHz): 0.532, 0.092, 0.088

## O=C(Nc1cnccn1)C1CCCCCCC1, C13H19N3O

36
C13H19N3O
O 0.483 1.939 1.439
C 0.565 1.115 0.551
N 1.685 0.967 -0.233
C 2.908 1.627 -0.136
C 3.169 2.689 0.746
N 4.364 3.269 0.773
C 5.292 2.802 -0.066
C 5.023 1.756 -0.933
N 3.830 1.162 -0.974
C -0.531 0.110 0.232
C -1.908 0.659 0.625
C -3.009 0.411 -0.406
C -3.459 -1.029 -0.664
C -2.404 -1.950 -1.296
C -1.672 -2.874 -0.316
C -1.234 -2.269 1.013
C -0.153 -1.197 0.959
H 1.681 0.248 -0.939
H 2.406 3.051 1.415
H 6.264 3.274 -0.043
H 5.777 1.380 -1.611
H -0.510 -0.061 -0.846
H -1.817 1.735 0.769
H -2.203 0.260 1.598
H -3.885 0.985 -0.097
H -2.688 0.842 -1.360
H -3.834 -1.473 0.262
H -4.319 -0.974 -1.334
H -2.888 -2.588 -2.037
H -1.693 -1.345 -1.861
H -2.339 -3.708 -0.084
H -0.804 -3.312 -0.817
H -2.106 -1.876 1.539
H -0.855 -3.078 1.641
H 0.112 -0.932 1.986
H 0.749 -1.616 0.503

Harmonic vibrations (cm^-1): 22, 37, 53, 64, 121, 136, 174, 190, 229, 255, 263, 290, 323, 343, 360, 385, 425, 440, 474, 517, 536, 608, 612, 644, 716, 728, 767, 773, 791, 825, 840, 860, 862, 872, 883, 952, 965, 973, 984, 993, 1010, 1019, 1027, 1061, 1081, 1111, 1124, 1131, 1147, 1158, 1177, 1198, 1213, 1222, 1253, 1258, 1281, 1291, 1308, 1324, 1326, 1339, 1354, 1373, 1388, 1392, 1395, 1403, 1413, 1419, 1450, 1481, 1486, 1487, 1492, 1495, 1501, 1516, 1519, 1552, 1591, 1628, 1762, 3010, 3016, 3018, 3026, 3036, 3040, 3047, 3050, 3056, 3065, 3067, 3071, 3081, 3088, 3097, 3183, 3202, 3247, 3610
Zero-point energy: 822.1 kJ/mol
Entropy at 298.15 K (vibrations below 60 cm^-1 counted as 60): 519.1 J/(mol K)
Rotational constants (GHz): 1.173, 0.203, 0.191

## O=C(Nc1cnccn1)N(C(=O)c1ncsn1)C(=O)c1nnn[nH]1, C10H6N10O3S

30
C10H6N10O3S
O -1.789 0.371 0.142
C -0.594 0.549 0.079
N 0.060 1.390 -0.748
C -0.522 2.224 -1.709
C -1.890 2.263 -2.012
N -2.352 3.084 -2.951
C -1.464 3.857 -3.579
C -0.113 3.809 -3.270
N 0.365 2.992 -2.334
N 0.232 -0.210 0.964
C -0.585 -1.069 1.848
O -0.785 -0.752 2.974
C -1.090 -2.298 1.188
N -1.985 -3.094 1.831
C -2.236 -4.111 1.053
S -1.365 -4.038 -0.416
N -0.647 -2.626 -0.007
C 1.591 -0.147 1.067
O 2.303 0.667 0.499
C 2.252 -1.176 1.902
N 1.785 -2.302 2.391
N 2.839 -2.901 3.001
N 3.906 -2.177 2.890
N 3.554 -1.091 2.199
H 1.065 1.474 -0.639
H -2.594 1.634 -1.494
H -1.840 4.524 -4.342
H 0.603 4.436 -3.782
H -2.917 -4.908 1.306
H 4.214 -0.372 1.951

Harmonic vibrations (cm^-1): 18, 25, 32, 44, 54, 66, 81, 86, 109, 138, 159, 195, 205, 217, 226, 256, 263, 354, 367, 401, 423, 438, 505, 514, 538, 558, 604, 621, 636, 662, 664, 674, 738, 742, 742, 768, 772, 791, 823, 832, 857, 860, 864, 880, 892, 959, 962, 987, 1005, 1013, 1028, 1070, 1078, 1092, 1104, 1137, 1188, 1207, 1236, 1244, 1262, 1292, 1310, 1333, 1368, 1408, 1419, 1451, 1473, 1491, 1496, 1573, 1580, 1596, 1628, 1715, 1781, 1842, 3185, 3202, 3236, 3249, 3488, 3647
Zero-point energy: 502.6 kJ/mol
Entropy at 298.15 K (vibrations below 60 cm^-1 counted as 60): 613.1 J/(mol K)
Rotational constants (GHz): 0.332, 0.152, 0.117